# Acidities, computed (isolated molecules, 298.15 K, ±0.5 kcal/mol)

## NC1CC(CO)OC1=O

| ion formed | atom | deprotonation enthalpy (kcal/mol) |
| --- | --- | --- |
| NC1CC(C[O-])OC1=O | O | 356.2 |
| N[C-]1CC(CO)OC1=O | C | 363.4 |
| [NH-]C1CC(CO)OC1=O | N | 375.8 |

## C#CCOCC=O

| ion formed | atom | deprotonation enthalpy (kcal/mol) |
| --- | --- | --- |
| C#CCO[CH-]C=O | C | 357.5 |
| [C-]#CCOCC=O | C | 367.3 |

## CC(C)(C=O)CC(N)=O

| ion formed | atom | deprotonation enthalpy (kcal/mol) |
| --- | --- | --- |
| CC(C)(C=O)CC([NH-])=O | N | 354.0 |
| CC(C)(C=O)[CH-]C(N)=O | C | 364.1 |